# Bond dissociation enthalpies, computed (gas phase, 298.15 K, some bonds left out, machine-learned potential, ±2 kJ/mol)

## C#Cc1ccc(C(=O)O)nc1

bond: radicals formed; bond dissociation enthalpy (kJ/mol)
C-C: [C]#C + O=C(O)c1cc[c]cn1; 587
C-H: [C]#Cc1ccc(C(=O)O)nc1 + [H] (hydrogen atom); 556
C-H: C#Cc1c[c]c(C(=O)O)nc1 + [H] (hydrogen atom); 485
C-H: C#Cc1[c]cc(C(=O)O)nc1 + [H] (hydrogen atom); 477
O-H: C#Cc1ccc(C([O])=O)nc1 + [H] (hydrogen atom); 472
C-O: C#Cc1ccc([C]=O)nc1 + [OH] (hydroxyl radical); 472
C-H: C#Cc1[c]nc(C(=O)O)cc1 + [H] (hydrogen atom); 461
C-C: C#Cc1cc[c]nc1 + O=[C]O; 430

## O=C(S)C=CC(O)c1ccncc1

C-H: O=C(S)C=CC(O)c1[c]cncc1 + [H] (hydrogen atom); 473
C-H: O=C(S)[C]=CC(O)c1ccncc1 + [H] (hydrogen atom); 460
O-H: [O]C(C=CC(=O)S)c1ccncc1 + [H] (hydrogen atom); 453
C-H: O=C(S)C=[C]C(O)c1ccncc1 + [H] (hydrogen atom); 452
C-H: O=C(S)C=CC(O)c1c[c]ncc1 + [H] (hydrogen atom); 449
C-C: O=[C]S + [CH]=CC(O)c1ccncc1; 391
S-H: O=C([S])C=CC(O)c1ccncc1 + [H] (hydrogen atom); 371
C-C: [CH]=CC(=O)S + O[CH]c1ccncc1; 359
C-S: O=[C]C=CC(O)c1ccncc1 + [SH] (sulfanyl radical); 311
C-O: O=C(S)C=C[CH]c1ccncc1 + [OH] (hydroxyl radical); 311
C-C: O=C(S)C=C[CH]O + [c]1ccncc1; 300
C-H: O=C(S)C=C[C](O)c1ccncc1 + [H] (hydrogen atom); 269

## CN=CCC(=O)O

O-H: CN=CCC([O])=O + [H] (hydrogen atom); 462
C-O: CN=CC[C]=O + [OH] (hydroxyl radical); 458
C-H: CN=[C]CC(=O)O + [H] (hydrogen atom); 408
C-H: [CH2]N=CCC(=O)O + [H] (hydrogen atom); 373
C-C: [CH]=NC + [CH2]C(=O)O; 357
C-H: CN=C[CH]C(=O)O + [H] (hydrogen atom); 356
C-C: [CH2]C=NC + O=[C]O; 338
C-N: [CH3] (methyl radical) + [N]=CCC(=O)O; 316

## COC(=O)c1cccc(C(=O)O)c1C#N

C-C: COC(=O)c1[c]c(C(=O)O)ccc1 + [C]#N; 528
C-H: COC(=O)c1[c]ccc(C(=O)O)c1C#N + [H] (hydrogen atom); 482
C-H: COC(=O)c1cc[c]c(C(=O)O)c1C#N + [H] (hydrogen atom); 479
C-H: COC(=O)c1c[c]cc(C(=O)O)c1C#N + [H] (hydrogen atom); 476
O-H: COC(=O)c1cccc(C([O])=O)c1C#N + [H] (hydrogen atom); 457
C-O: COC(=O)c1cccc([C]=O)c1C#N + [OH] (hydroxyl radical); 449
C-C: CO[C]=O + N#Cc1[c]cccc1C(=O)O; 437
C-C: COC(=O)c1ccc[c]c1C#N + O=[C]O; 428
C-H: [CH2]OC(=O)c1cccc(C(=O)O)c1C#N + [H] (hydrogen atom); 418
C-O: C[O] (methoxy radical) + N#Cc1c([C]=O)cccc1C(=O)O; 416
C-O: [CH3] (methyl radical) + N#Cc1c(C([O])=O)cccc1C(=O)O; 371

## CCc1cccnc1C(N)=O

N-H: CCc1cccnc1C([NH])=O + [H] (hydrogen atom); 483
C-H: CCc1c[c]cnc1C(N)=O + [H] (hydrogen atom); 475
C-H: CCc1[c]ccnc1C(N)=O + [H] (hydrogen atom); 470
C-H: CCc1cc[c]nc1C(N)=O + [H] (hydrogen atom); 452
C-N: CCc1cccnc1[C]=O + [NH2] (amino radical); 433
C-C: [CH2]C (ethyl radical) + NC(=O)c1[c]cccn1; 433
C-H: [CH2]Cc1cccnc1C(N)=O + [H] (hydrogen atom); 426
C-C: CCc1[c]nccc1 + N[C]=O; 410
C-H: C[CH]c1cccnc1C(N)=O + [H] (hydrogen atom); 370
C-C: [CH3] (methyl radical) + [CH2]c1cccnc1C(N)=O; 328

## O=S(=O)(CCl)NCCl

N-H: O=S(=O)(CCl)[N]CCl + [H] (hydrogen atom); 448
C-H: O=S(=O)([CH]Cl)NCCl + [H] (hydrogen atom); 410
C-H: O=S(=O)(CCl)N[CH]Cl + [H] (hydrogen atom); 410
C-N: [NH]S(=O)(=O)CCl + [CH2]Cl; 378
C-Cl: [CH2]S(=O)(=O)NCCl + [Cl] (chlorine atom); 343
C-Cl: [CH2]NS(=O)(=O)CCl + [Cl] (chlorine atom); 338
N-S: O=[S](=O)CCl + [NH]CCl; 322
C-S: O=[S](=O)NCCl + [CH2]Cl; 291

## CN(C=CCC(=O)O)C[SiH3]

C-H: CN(C=[C]CC(=O)O)C[SiH3] + [H] (hydrogen atom); 463
C-O: CN(C=CC[C]=O)C[SiH3] + [OH] (hydroxyl radical); 455
C-H: CN([C]=CCC(=O)O)C[SiH3] + [H] (hydrogen atom); 450
C-C: [CH]=CN(C)C[SiH3] + [CH2]C(=O)O; 413
Si-H: CN(C=CCC(=O)O)C[SiH2] + [H] (hydrogen atom); 384
C-N: C[N]C[SiH3] + [CH]=CCC(=O)O; 384
C-H: [CH2]N(C=CCC(=O)O)C[SiH3] + [H] (hydrogen atom); 377
C-H: CN([CH][SiH3])C=CCC(=O)O + [H] (hydrogen atom); 348
C-C: [CH2]C=CN(C)C[SiH3] + O=[C]O; 318
C-H: CN(C=C[CH]C(=O)O)C[SiH3] + [H] (hydrogen atom); 314
C-Si: [CH2]N(C)C=CCC(=O)O + [SiH3]; 304
C-N: [CH3] (methyl radical) + O=C(O)CC=C[N]C[SiH3]; 262
C-N: C[N]C=CCC(=O)O + [CH2][SiH3]; 251